## Electron affinities of radicals (computed, isolated molecules, 298.15 K, from a machine-learned potential, ±0.5 kcal/mol)

radical: anion | electron affinity (kcal/mol)
- CC1CO[C](C=O)C1: CC1CO[C-](C=O)C1 | 25.4
- CC1COC(C[O])C1: CC1COC(C[O-])C1 | 46.1
- CC1COC([S])C1: CC1COC([S-])C1 | 51.7